Calculated conformers (gas phase, atoms numbered as in the SMILES, hydrogens last, ±0.1 kcal/mol):

O=S(=O)(Nc1noc2c1OCN[C@@H]2CO)c1cocn1

conformer,shape,relative energy (kcal/mol)
1,O1-S2-N4-C5 171°; S2-N4-C5-N6 11°; N12-C13-C14-O15 -58°; C13-C14-O15-H28 -74°; O1-S2-C16-C17 136°,0.00
2,O1-S2-N4-C5 -169°; S2-N4-C5-N6 -16°; N12-C13-C14-O15 -59°; C13-C14-O15-H28 -75°; O1-S2-C16-C17 -134°,0.21
3,O1-S2-N4-C5 -170°; S2-N4-C5-N6 -13°; N12-C13-C14-O15 60°; C13-C14-O15-H28 -50°; O1-S2-C16-C17 -133°,0.42
4,O1-S2-N4-C5 -173°; S2-N4-C5-N6 -7°; N12-C13-C14-O15 60°; C13-C14-O15-H28 -50°; O1-S2-C16-C17 -138°,0.44

CNN[C@@]1(C(C)=O)[C@@H](OC(F)(F)F)CCC[C@]1(C(=O)O)C(F)(F)Br

conformer,shape,relative energy (kcal/mol)
1,C1-N2-N3-C4 152°; N2-N3-C4-C5 -28°; N3-C4-C5-C6 -51°; C4-C8-O9-C10 -148°; C8-O9-C10-F11 -66°; N3 on C4 axial; C5 on C4 equatorial; O9 on C8 equatorial; C18 on C17 equatorial; C21 on C17 axial; hydrogen bond N3-H···O19 1.99 Å,0.00
2,C1-N2-N3-C4 -137°; N2-N3-C4-C5 64°; N3-C4-C5-C6 -15°; C4-C8-O9-C10 -145°; C8-O9-C10-F11 59°; N3 on C4 axial; C5 on C4 equatorial; O9 on C8 equatorial; C18 on C17 equatorial; C21 on C17 axial,0.25
3,C1-N2-N3-C4 157°; N2-N3-C4-C5 -60°; N3-C4-C5-C6 -25°; C4-C8-O9-C10 -152°; C8-O9-C10-F11 61°,2.18
4,C1-N2-N3-C4 -122°; N2-N3-C4-C5 -169°; N3-C4-C5-C6 -21°; C4-C8-O9-C10 -142°; C8-O9-C10-F11 -179°; N3 on C4 axial; C5 on C4 equatorial; O9 on C8 equatorial; C18 on C17 equatorial; C21 on C17 axial; hydrogen bond N3-H···O19 2.07 Å,2.73
5,C1-N2-N3-C4 -127°; N2-N3-C4-C5 -168°; N3-C4-C5-C6 -26°; C4-C8-O9-C10 -96°; C8-O9-C10-F11 -160°; N3 on C4 axial; C5 on C4 equatorial; O9 on C8 equatorial; C18 on C17 equatorial; C21 on C17 axial; hydrogen bond N3-H···O19 2.03 Å,3.96

CNN[C@@]1(C(C)=O)[C@H](OC(F)(F)F)CCC[C@@]1(C(=O)O)C(F)(F)Br

conformer,shape,relative energy (kcal/mol)
1,C1-N2-N3-C4 142°; N2-N3-C4-C5 -149°; N3-C4-C5-C6 16°; C4-C8-O9-C10 154°; C8-O9-C10-F11 -48°; N3 on C4 equatorial; C5 on C4 axial; O9 on C8 equatorial; C18 on C17 equatorial; C21 on C17 axial,0.00
2,C1-N2-N3-C4 143°; N2-N3-C4-C5 -154°; N3-C4-C5-C6 22°; C4-C8-O9-C10 152°; C8-O9-C10-F11 -49°; N3 on C4 equatorial; C5 on C4 axial; O9 on C8 equatorial; C18 on C17 equatorial; C21 on C17 axial,2.75
3,C1-N2-N3-C4 -163°; N2-N3-C4-C5 44°; N3-C4-C5-C6 39°; C4-C8-O9-C10 129°; C8-O9-C10-F11 -60°; N3 on C4 equatorial; C5 on C4 axial; O9 on C8 equatorial; C18 on C17 equatorial; C21 on C17 axial; hydrogen bond N2-H···O19 2.12 Å,3.00
4,C1-N2-N3-C4 -159°; N2-N3-C4-C5 -86°; N3-C4-C5-C6 19°; C4-C8-O9-C10 154°; C8-O9-C10-F11 -42°; N3 on C4 equatorial; C5 on C4 axial; O9 on C8 equatorial; C18 on C17 equatorial; C21 on C17 axial,3.21
5,C1-N2-N3-C4 141°; N2-N3-C4-C5 -153°; N3-C4-C5-C6 18°; C4-C8-O9-C10 155°; C8-O9-C10-F11 -47°; N3 on C4 equatorial; C5 on C4 axial; O9 on C8 equatorial; C18 on C17 equatorial; C21 on C17 axial; hydrogen bond N3-H···O19 2.19 Å,3.38